**Reaction enthalpies from bond strengths, computed (gas phase, 298.15 K, bond dissociation enthalpies in kJ/mol, from a machine-learned potential, ±2 kJ/mol)**

C=CCC=C(C)O + hydrogen peroxide (OO) → water (O) + C=C(O)CC=C(C)O: ΔH -298.0 kJ/mol
  broken: H-C in C=CCC=C(C)O 451.2, O-O in hydrogen peroxide (OO) 209.5
  formed: H-O in water (O) 496.4, C-O in C=C(O)CC=C(C)O 462.3